Calculated proton affinities of C1=CC(C2CC2)OOC1 (isolated molecules, 298.15 K, from a machine-learned potential, ±2 kJ/mol)

{"ion_formed": "C1=CC(C2CC2)[OH+]OC1", "atom": "O", "proton_affinity_kj_per_mol": 794}
{"ion_formed": "C1=CC(C2CC2)O[OH+]C1", "atom": "O", "proton_affinity_kj_per_mol": 784}